**Bond dissociation enthalpies, computed (isolated molecules, 298.15 K, machine-learned potential, ±0.018 eV)**

CCCC=CCc1ccccc1

bond: radicals formed | bond dissociation enthalpy (eV)
- C-C: [CH2]C (ethyl radical) + [CH2]C=CCc1ccccc1 | 3.230
- C-H: CCCC=C[CH]c1ccccc1 + [H] (hydrogen atom) | 3.538
- C-H: CC[CH]C=CCc1ccccc1 + [H] (hydrogen atom) | 3.716
- C-C: [CH2]C=CCCC + [c]1ccccc1 (phenyl radical) | 3.828
- C-C: [CH]=CCCC + [CH2]c1ccccc1 (benzyl radical) | 3.862
- C-C: [CH3] (methyl radical) + [CH2]CC=CCc1ccccc1 | 3.899
- C-H: C[CH]CC=CCc1ccccc1 + [H] (hydrogen atom) | 4.288
- C-H: [CH2]CCC=CCc1ccccc1 + [H] (hydrogen atom) | 4.385
- C-C: [CH2]CC + [CH]=CCc1ccccc1 | 4.393
- C-H: CCCC=[C]Cc1ccccc1 + [H] (hydrogen atom) | 4.704
- C-H: CCC[C]=CCc1ccccc1 + [H] (hydrogen atom) | 4.715
- C-H: CCCC=CCc1c[c]ccc1 + [H] (hydrogen atom) | 4.875
- C-H: CCCC=CCc1[c]cccc1 + [H] (hydrogen atom) | 4.885
- C-H: CCCC=CCc1cc[c]cc1 + [H] (hydrogen atom) | 4.894

CCCC=CF

- C-C: [CH2]C (ethyl radical) + [CH2]C=CF | 3.218
- C-H: CC[CH]C=CF + [H] (hydrogen atom) | 3.761
- C-C: [CH3] (methyl radical) + [CH2]CC=CF | 3.899
- C-H: C[CH]CC=CF + [H] (hydrogen atom) | 4.294
- C-H: [CH2]CCC=CF + [H] (hydrogen atom) | 4.403
- C-C: [CH2]CC + [CH]=CF | 4.526
- C-H: CCC[C]=CF + [H] (hydrogen atom) | 4.831
- C-H: CCCC=[C]F + [H] (hydrogen atom) | 4.899
- C-F: [CH]=CCCC + [F] (fluorine atom) | 5.384

CCCC=CN

- C-C: [CH2]C (ethyl radical) + [CH2]C=CN | 3.074
- C-H: CC[CH]C=CN + [H] (hydrogen atom) | 3.634
- N-H: CCCC=C[NH] + [H] (hydrogen atom) | 3.740
- C-C: [CH3] (methyl radical) + [CH2]CC=CN | 3.903
- C-H: C[CH]CC=CN + [H] (hydrogen atom) | 4.290
- C-H: [CH2]CCC=CN + [H] (hydrogen atom) | 4.383
- C-C: [CH2]CC + [CH]=CN | 4.395
- C-N: [CH]=CCCC + [NH2] (amino radical) | 4.403
- C-H: CCCC=[C]N + [H] (hydrogen atom) | 4.629
- C-H: CCC[C]=CN + [H] (hydrogen atom) | 4.767